**Calculated conformers (isolated molecules, atoms numbered as in the SMILES, hydrogens last, ±0.1 kcal/mol)**

C1C[C@@H]2Cc3nn[nH]c3CC[C@@H]2N1

conformer: shape, ΔE (kcal/mol)
1: differs in other angles, 0.00
2: differs in other angles, 1.49
3: differs in other angles, 1.73
4: differs in other angles, 2.65
5: differs in other angles, 2.85

C1C[C@@H]2Cc3nn[nH]c3CC[C@H]2N1

1: differs in other angles, 0.00
2: differs in other angles, 3.53

C1C[C@@H]2Cc3nnoc3CC[C@@H]2NCN1

1: differs in other angles, 0.00
2: differs in other angles, 0.16
3: differs in other angles, 3.15
4: differs in other angles, 4.16
5: differs in other angles, 4.51

C1C[C@@H]2N[C@@H]2CS1

1: differs in other angles, 0.00
2: differs in other angles, 2.30
3: differs in other angles, 2.78
4: differs in other angles, 4.29

C1C[C@@H]2N[C@@H]3CC[C@H]3C[C@H]2O1

1: C2 on C3 equatorial; C6 on C5 equatorial; C7 on C8 equatorial; O11 on C10 equatorial, 0.00
2: C2 on C3 equatorial; C6 on C5 equatorial; C7 on C8 equatorial; O11 on C10 equatorial, 0.82

C1C[C@@H]2N[C@@H]3CCSCC[C@@H]3C[C@@H]2O1

1: differs in other angles, 0.00
2: differs in other angles, 0.01
3: differs in other angles, 0.33
4: differs in other angles, 1.01